Bonds broken and formed, calculated (gas phase, 298.15 K, bond dissociation enthalpies in kJ/mol, from a machine-learned potential, ±2 kJ/mol):

O=C1CC(C(=O)O)CN1 + Cl -> O=C(O)C1CC(=O)N(Cl)C1 + [H][H]; broken N-H in O=C1CC(C(=O)O)CN1 452, Cl-H in Cl 431; formed N-Cl in O=C(O)C1CC(=O)N(Cl)C1 264, H-H in [H][H] 435; ΔH 883 - 699 = 184 kJ/mol